Relaxed molecules: calculated positions (Å); atoms in the order of the SMILES, hydrogens last

# CC#Cc1ccc(C)o1

{"atoms": ["C", "C", "C", "C", "C", "C", "C", "C", "O", "H", "H", "H", "H", "H", "H", "H", "H"],
 "positions": [[3.824, 1.426, -0.525], [2.498, 0.926, -0.186], [1.397, 0.513, 0.093], [0.112, 0.029, 0.423], [-0.497, -0.235, 1.61], [-1.808, -0.708, 1.293], [-1.905, -0.699, -0.061], [-2.983, -1.067, -1.008], [-0.743, -0.251, -0.611], [4.41, 1.591, 0.376], [4.356, 0.713, -1.152], [3.754, 2.37, -1.064], [-0.056, -0.106, 2.582], [-2.578, -1.013, 1.979], [-3.28, -0.212, -1.614], [-2.655, -1.858, -1.682], [-3.849, -1.419, -0.454]]}

Triple bond: C2#C3
Aromatic bonds: C4:C5, C4:O9, C5:C6, C6:C7, C7:O9

# O=C(O)C[C@@H](O)/C=C\C(=O)B(O)O

{"atoms": ["O", "C", "O", "C", "C", "O", "C", "C", "C", "O", "B", "O", "O", "H", "H", "H", "H", "H", "H", "H", "H", "H"],
 "positions": [[0.329, 3.602, -0.372], [-0.683, 2.942, -0.394], [-1.784, 3.339, -1.05], [-0.878, 1.621, 0.294], [0.439, 1.079, 0.843], [0.988, 1.956, 1.812], [0.219, -0.224, 1.541], [0.122, -1.442, 0.984], [0.256, -1.719, -0.455], [0.215, -0.832, -1.31], [0.477, -3.218, -0.99], [0.498, -4.253, -0.117], [0.631, -3.388, -2.32], [-1.577, 4.197, -1.441], [-1.593, 1.769, 1.105], [-1.315, 0.921, -0.417], [1.128, 0.943, 0.007], [1.178, 2.778, 1.346], [0.148, -0.136, 2.62], [-0.007, -2.306, 1.622], [0.633, -5.098, -0.551], [0.576, -2.529, -2.755]]}

Double bonds: O1=C2, C7=C8, C9=O10

# C[C@@H]1CC[C@H](c2ccccc2)C1

{"atoms": ["C", "C", "C", "C", "C", "C", "C", "C", "C", "C", "C", "C", "H", "H", "H", "H", "H", "H", "H", "H", "H", "H", "H", "H", "H", "H", "H", "H"],
 "positions": [[3.307, -1.483, -0.683], [1.792, -1.547, -0.64], [1.112, -1.11, -1.943], [-0.313, -0.672, -1.547], [-0.339, -0.646, 0.003], [-1.161, 0.464, 0.599], [-2.237, 0.184, 1.44], [-2.997, 1.207, 2.0], [-2.688, 2.533, 1.726], [-1.616, 2.828, 0.888], [-0.863, 1.803, 0.33], [1.145, -0.626, 0.389], [3.636, -0.464, -0.891], [3.709, -2.13, -1.462], [3.744, -1.791, 0.267], [1.483, -2.573, -0.413], [1.12, -1.894, -2.699], [1.664, -0.263, -2.356], [-1.074, -1.349, -1.93], [-0.544, 0.316, -1.945], [-0.754, -1.593, 0.355], [-2.481, -0.847, 1.66], [-3.828, 0.966, 2.647], [-3.274, 3.332, 2.16], [-1.365, 3.857, 0.672], [-0.035, 2.047, -0.322], [1.313, -0.934, 1.421], [1.548, 0.385, 0.272]]}

Aromatic bonds: C6:C7, C6:C11, C7:C8, C8:C9, C9:C10, C10:C11

# COCC/C(=N/Cc1ccc(C#N)cc1)OC

{"atoms": ["C", "O", "C", "C", "C", "N", "C", "C", "C", "C", "C", "C", "N", "C", "C", "O", "C", "H", "H", "H", "H", "H", "H", "H", "H", "H", "H", "H", "H", "H", "H", "H", "H"],
 "positions": [[-2.196, -1.338, 1.353], [-2.138, -0.809, 0.046], [-1.752, -1.785, -0.897], [-1.451, -1.084, -2.21], [-0.307, -0.124, -2.013], [0.87, -0.596, -1.947], [1.944, 0.327, -1.583], [1.964, 0.481, -0.085], [2.358, -0.596, 0.714], [2.318, -0.508, 2.096], [1.876, 0.673, 2.699], [1.821, 0.768, 4.129], [1.771, 0.841, 5.284], [1.486, 1.758, 1.913], [1.531, 1.654, 0.529], [-0.533, 1.201, -1.846], [-1.867, 1.708, -1.862], [-2.498, -0.532, 2.016], [-2.925, -2.15, 1.419], [-1.217, -1.712, 1.664], [-0.849, -2.3, -0.557], [-2.55, -2.525, -1.027], [-1.132, -1.828, -2.936], [-2.348, -0.597, -2.586], [1.831, 1.304, -2.055], [2.881, -0.113, -1.92], [2.69, -1.51, 0.241], [2.625, -1.341, 2.712], [1.148, 2.668, 2.388], [1.214, 2.485, -0.084], [-1.772, 2.765, -1.633], [-2.475, 1.217, -1.107], [-2.316, 1.597, -2.848]]}

Double bond: C5=N6
Triple bond: C12#N13
Aromatic bonds: C8:C9, C8:C15, C9:C10, C10:C11, C11:C14, C14:C15

# C/N=C(/COC(F)(F)F)[C@@H]1CO1

{"atoms": ["C", "N", "C", "C", "O", "C", "F", "F", "F", "C", "C", "O", "H", "H", "H", "H", "H", "H", "H", "H"],
 "positions": [[-2.19, -1.063, 1.724], [-1.848, -0.17, 0.625], [-0.717, -0.31, 0.06], [-0.395, 0.619, -1.077], [0.688, 1.464, -0.636], [1.198, 2.262, -1.583], [2.18, 2.963, -1.045], [1.687, 1.582, -2.623], [0.29, 3.113, -2.075], [0.289, -1.357, 0.406], [1.656, -1.018, 0.829], [1.391, -1.493, -0.488], [-2.522, -2.028, 1.335], [-1.359, -1.233, 2.411], [-3.015, -0.626, 2.279], [-1.27, 1.225, -1.291], [-0.072, 0.061, -1.953], [-0.12, -2.3, 0.747], [1.942, 0.023, 0.887], [2.186, -1.714, 1.466]]}

Double bond: N2=C3

# OCCCCCOc1ccccc1

{"atoms": ["O", "C", "C", "C", "C", "C", "O", "C", "C", "C", "C", "C", "C", "H", "H", "H", "H", "H", "H", "H", "H", "H", "H", "H", "H", "H", "H", "H", "H"],
 "positions": [[1.921, 0.742, 1.874], [0.942, 0.877, 2.889], [-0.473, 1.069, 2.371], [-0.707, 2.334, 1.543], [-0.037, 2.412, 0.17], [-0.407, 1.298, -0.788], [0.316, 0.122, -0.424], [0.121, -1.004, -1.17], [0.845, -2.127, -0.767], [0.718, -3.316, -1.464], [-0.129, -3.401, -2.568], [-0.847, -2.282, -2.959], [-0.732, -1.076, -2.267], [1.504, 0.321, 1.115], [1.237, 1.74, 3.49], [0.96, 0.001, 3.546], [-1.13, 1.108, 3.244], [-0.772, 0.185, 1.804], [-1.786, 2.45, 1.399], [-0.383, 3.197, 2.13], [1.047, 2.442, 0.269], [-0.342, 3.349, -0.301], [-0.142, 1.57, -1.812], [-1.481, 1.09, -0.751], [1.502, -2.046, 0.089], [1.283, -4.18, -1.146], [-0.225, -4.329, -3.113], [-1.507, -2.333, -3.814], [-1.299, -0.218, -2.591]]}

Aromatic bonds: C8:C9, C8:C13, C9:C10, C10:C11, C11:C12, C12:C13